**Proton affinities, calculated (isolated molecules, 298.15 K, machine-learned potential, ±0.6 kcal/mol)**

**O=Cc1ncccc1Cc1ccccc1**

ion formed: atom | proton affinity (kcal/mol)
O=Cc1[nH+]cccc1Cc1ccccc1: N | 223.9
[OH+]=Cc1ncccc1Cc1ccccc1: O | 208.8

**O=[N+]([O-])c1cccnc1C(F)(F)F**

O=[N+]([O-])c1ccc[nH+]c1C(F)(F)F: N | 201.1

**O=[N+]([O-])c1cccnc1C1CC1**

O=[N+]([O-])c1ccc[nH+]c1C1CC1: N | 214.4

**O=[N+]([O-])c1cccnc1Cc1ccccc1**

O=[N+]([O-])c1ccc[nH+]c1Cc1ccccc1: N | 220.1

**O=[N+]([O-])c1cccnc1F**

O=[N+]([O-])c1ccc[nH+]c1F: N | 198.3

**O=[N+]([O-])c1ncccc1Br**

O=[N+]([O-])c1[nH+]cccc1Br: N | 204.9